**Geometry (calculated, gas phase, Å, at the energy minimum)**

COC(=O)[C@@H]1CC[C@@H]([Si](C)(C)C)CC1, C11H22O2Si:

36
C11H22O2Si
C -0.003 0.379 1.886
H -2.072 2.083 -3.455
O 3.610 -0.103 2.283
O 1.927 -0.774 3.606
H -1.401 2.616 -1.917
C -3.742 0.422 -1.219
H 4.382 -1.601 3.497
H -3.815 1.256 -0.520
H 1.121 -1.870 0.730
H -0.021 1.144 2.664
H -4.093 -0.475 -0.705
C -1.412 1.795 -2.636
C -0.867 -0.259 -0.412
H -0.970 -1.304 -3.545
Si -1.995 0.201 -1.848
C 4.508 -0.537 3.309
H -1.912 0.939 1.068
H -0.547 1.746 0.319
H 0.986 0.395 -1.307
H 1.849 1.066 1.021
H -2.283 -2.117 -2.693
C 0.579 -0.515 -0.853
C -1.967 -1.166 -3.125
H 4.323 0.009 4.230
H -0.405 1.695 -3.044
H 2.500 -1.064 -0.016
C -0.891 0.784 0.713
C 2.308 -0.291 2.569
H 0.615 -1.291 -1.620
C 1.471 -0.919 0.317
H -0.382 -0.539 2.339
C 1.428 0.141 1.425
H -4.427 0.621 -2.044
H -1.260 -1.200 -0.000
H 5.504 -0.330 2.933
H -2.644 -0.937 -3.950

Rotational constants (GHz): 1.549, 0.243, 0.232

C=C[C@H]([SiH3])N=C=O, C4H7NOSi:

14
C4H7NOSi
H 1.086 0.078 -2.162
H 0.189 1.212 1.113
H -2.143 -0.529 1.744
H 2.099 -0.294 0.706
C -1.776 1.511 -0.825
Si -0.847 -1.028 1.246
C 0.056 0.405 0.387
O -2.748 2.120 -1.065
H -1.055 -2.106 0.266
C 1.403 -0.042 -0.087
H -0.025 -1.509 2.374
N -0.761 0.875 -0.716
C 1.767 -0.170 -1.361
H 2.754 -0.522 -1.619

Rotational constants (GHz): 2.697, 1.559, 1.055